Computed conformers (gas phase, atoms numbered as in the SMILES, hydrogens last, ±0.004 eV):

COC(=O)[C@@H]1CCCC[C@]1(Cc1n[nH]nc1S(N)(=O)=O)C(F)F:

{"conformer": "1", "shape": "C1-O2-C3-O4 0°; O2-C3-C5-C6 -90°; C9-C10-C11-C12 174°; C10-C11-C12-N13 77°; N15-C16-S17-N18 71°; C3 on C5 equatorial; C11 on C10 equatorial; C21 on C10 axial", "relative_energy_ev": 0.000}
{"conformer": "2", "shape": "C1-O2-C3-O4 0°; O2-C3-C5-C6 -67°; C9-C10-C11-C12 67°; C10-C11-C12-N13 88°; N15-C16-S17-N18 39°; C3 on C5 equatorial; C11 on C10 equatorial; C21 on C10 axial", "relative_energy_ev": 0.055}
{"conformer": "3", "shape": "C1-O2-C3-O4 -2°; O2-C3-C5-C6 38°; C9-C10-C11-C12 -91°; C10-C11-C12-N13 83°; N15-C16-S17-N18 129°; C3 on C5 equatorial; C11 on C10 equatorial; C21 on C10 axial; hydrogen bond N18-H···O4 2.08 Å", "relative_energy_ev": 0.109}
{"conformer": "4", "shape": "C1-O2-C3-O4 -5°; O2-C3-C5-C6 38°; C9-C10-C11-C12 -62°; C10-C11-C12-N13 74°; N15-C16-S17-N18 -84°; C3 on C5 equatorial; C11 on C10 equatorial; C21 on C10 axial", "relative_energy_ev": 0.174}
{"conformer": "5", "shape": "C1-O2-C3-O4 -5°; O2-C3-C5-C6 60°; C9-C10-C11-C12 -44°; C10-C11-C12-N13 -47°; N15-C16-S17-N18 18°; C3 on C5 axial; C11 on C10 axial; C21 on C10 equatorial", "relative_energy_ev": 0.193}

NS(=O)(=O)CC(=O)Nc1nnoc1CO[C@@H]1SCC[C@@H]2CCC[C@@H]21:

{"conformer": "1", "shape": "H25-N1-S2-O3 169°; N1-S2-C5-C6 -65°; S2-C5-C6-O7 68°; C5-C6-N8-C9 165°; C6-N8-C9-N10 106°; hydrogen bond N1-H···O7 2.22 Å", "relative_energy_ev": 0.000}
{"conformer": "2", "shape": "H25-N1-S2-O3 170°; N1-S2-C5-C6 -63°; S2-C5-C6-O7 57°; C5-C6-N8-C9 -6°; C6-N8-C9-N10 -112°; hydrogen bond N1-H···O7 2.18 Å", "relative_energy_ev": 0.050}
{"conformer": "3", "shape": "H25-N1-S2-O3 -133°; N1-S2-C5-C6 -176°; S2-C5-C6-O7 -140°; C5-C6-N8-C9 174°; C6-N8-C9-N10 141°; O15 on C16 equatorial; C21 on C20 equatorial; C23 on C24 axial; hydrogen bond N8-H···O4 2.03 Å", "relative_energy_ev": 0.126}
{"conformer": "4", "shape": "H25-N1-S2-O3 -2°; N1-S2-C5-C6 -55°; S2-C5-C6-O7 136°; C5-C6-N8-C9 -178°; C6-N8-C9-N10 -138°; hydrogen bond N8-H···O4 2.03 Å", "relative_energy_ev": 0.177}
{"conformer": "5", "shape": "H25-N1-S2-O3 -40°; N1-S2-C5-C6 -71°; S2-C5-C6-O7 55°; C5-C6-N8-C9 180°; C6-N8-C9-N10 171°; O15 on C16 axial; C21 on C20 axial; C23 on C24 equatorial", "relative_energy_ev": 0.236}

NS(=O)(=O)CC(=O)Nc1nnoc1CO[C@@H]1SCC[C@H]2CCC[C@@H]21:

{"conformer": "1", "shape": "H25-N1-S2-O3 166°; N1-S2-C5-C6 -60°; S2-C5-C6-O7 61°; C5-C6-N8-C9 -178°; C6-N8-C9-N10 142°; O15 on C16 axial; C21 on C20 equatorial; C23 on C24 equatorial; hydrogen bond N1-H···O7 2.23 Å", "relative_energy_ev": 0.000}
{"conformer": "2", "shape": "H25-N1-S2-O3 -34°; N1-S2-C5-C6 -68°; S2-C5-C6-O7 46°; C5-C6-N8-C9 179°; C6-N8-C9-N10 -145°; O15 on C16 axial; C21 on C20 equatorial; C23 on C24 equatorial", "relative_energy_ev": 0.100}
{"conformer": "3", "shape": "H25-N1-S2-O3 -2°; N1-S2-C5-C6 178°; S2-C5-C6-O7 137°; C5-C6-N8-C9 -170°; C6-N8-C9-N10 73°; O15 on C16 axial; C21 on C20 equatorial; C23 on C24 equatorial; hydrogen bond N8-H···O3 2.10 Å", "relative_energy_ev": 0.110}
{"conformer": "4", "shape": "H25-N1-S2-O3 130°; N1-S2-C5-C6 -179°; S2-C5-C6-O7 -137°; C5-C6-N8-C9 -176°; C6-N8-C9-N10 137°; O15 on C16 axial; C21 on C20 equatorial; C23 on C24 equatorial; hydrogen bond N8-H···O3 2.06 Å", "relative_energy_ev": 0.116}
{"conformer": "5", "shape": "H25-N1-S2-O3 130°; N1-S2-C5-C6 177°; S2-C5-C6-O7 147°; C5-C6-N8-C9 -176°; C6-N8-C9-N10 -68°; O15 on C16 axial; C21 on C20 equatorial; C23 on C24 equatorial; hydrogen bond N8-H···O4 2.07 Å", "relative_energy_ev": 0.150}

O=[N+]([O-])[SiH2]OCCl:

{"conformer": "1", "shape": "O1-N2-Si4-O5 -174°; N2-Si4-O5-C6 -55°; Si4-O5-C6-Cl7 -46°", "relative_energy_ev": 0.000}
{"conformer": "2", "shape": "O1-N2-Si4-O5 47°; N2-Si4-O5-C6 -52°; Si4-O5-C6-Cl7 109°", "relative_energy_ev": 0.126}
{"conformer": "3", "shape": "O1-N2-Si4-O5 91°; N2-Si4-O5-C6 -179°; Si4-O5-C6-Cl7 178°", "relative_energy_ev": 0.336}

11
O=[N+]([O-])[SiH2]OCCl conformer 1, 0.000 eV
O -0.5365 2.2013 1.8087
N -0.2984 1.5646 0.7827
O -0.5421 1.9558 -0.3573
Si 0.4706 -0.0836 1.0725
O 0.8601 -0.7263 -0.3618
C 0.0421 -0.9452 -1.4673
Cl -1.5185 -1.6863 -1.0087
H -0.5370 -0.8123 1.8369
H 1.7162 0.1849 1.7809
H -0.1967 -0.0089 -1.9589
H 0.5402 -1.6441 -2.1276

11
O=[N+]([O-])[SiH2]OCCl conformer 2, 0.126 eV
O 1.0522 1.5492 0.5543
N 0.1982 1.1337 1.3440
O 0.1432 1.4292 2.5330
Si -1.0848 0.0636 0.5748
O -0.3612 -1.0351 -0.3612
C 0.5761 -0.8502 -1.3824
Cl 2.1679 -1.4364 -0.8639
H -1.8921 1.0357 -0.1678
H -1.7784 -0.6371 1.6473
H 0.6986 0.1965 -1.6425
H 0.2803 -1.4491 -2.2355

11
O=[N+]([O-])[SiH2]OCCl conformer 3, 0.336 eV
O -0.9554 -1.5054 -2.3424
N -0.2007 -0.5582 -2.1247
O 0.7696 -0.2586 -2.8199
Si -0.5194 0.4609 -0.6377
O 0.3748 -0.2875 0.4843
C 0.4965 0.0478 1.8342
Cl 1.5427 -1.1299 2.6309
H -1.9580 0.3866 -0.3716
H -0.0478 1.8128 -0.9465
H 0.9640 1.0217 1.9552
H -0.4663 0.0098 2.3382

CC[C@@H]1C[C@@H]2CNC[C@@H]2CC[C@H]1CCO:

{"conformer": "1", "shape": "C1-C2-C3-C4 67°; C11-C12-C13-C14 -51°; C12-C13-C14-O15 -53°; C13-C14-O15-H40 -62°", "relative_energy_ev": 0.000}
{"conformer": "2", "shape": "C1-C2-C3-C4 -72°; C11-C12-C13-C14 74°; C12-C13-C14-O15 -180°; C13-C14-O15-H40 58°", "relative_energy_ev": 0.017}
{"conformer": "3", "shape": "C1-C2-C3-C4 -68°; C11-C12-C13-C14 73°; C12-C13-C14-O15 -179°; C13-C14-O15-H40 180°", "relative_energy_ev": 0.026}
{"conformer": "4", "shape": "C1-C2-C3-C4 59°; C11-C12-C13-C14 -133°; C12-C13-C14-O15 59°; C13-C14-O15-H40 61°", "relative_energy_ev": 0.041}
{"conformer": "5", "shape": "C1-C2-C3-C4 -77°; C11-C12-C13-C14 -54°; C12-C13-C14-O15 -53°; C13-C14-O15-H40 -59°", "relative_energy_ev": 0.047}

CC[C@@H]1C[C@@H]2CNC[C@H]2CC[C@@H]1CCO:

{"conformer": "1", "shape": "C1-C2-C3-C4 -56°; C11-C12-C13-C14 73°; C12-C13-C14-O15 62°; C13-C14-O15-H40 63°", "relative_energy_ev": 0.000}
{"conformer": "2", "shape": "C1-C2-C3-C4 -57°; C11-C12-C13-C14 177°; C12-C13-C14-O15 -54°; C13-C14-O15-H40 -63°", "relative_energy_ev": 0.007}
{"conformer": "3", "shape": "C1-C2-C3-C4 -57°; C11-C12-C13-C14 176°; C12-C13-C14-O15 -176°; C13-C14-O15-H40 57°", "relative_energy_ev": 0.018}
{"conformer": "4", "shape": "C1-C2-C3-C4 -71°; C11-C12-C13-C14 79°; C12-C13-C14-O15 64°; C13-C14-O15-H40 63°", "relative_energy_ev": 0.050}
{"conformer": "5", "shape": "C1-C2-C3-C4 -178°; C11-C12-C13-C14 71°; C12-C13-C14-O15 -74°; C13-C14-O15-H40 67°", "relative_energy_ev": 0.067}